Computed effects of one substituent (isolated molecules, 298.15 K, ±0.02 eV):

**Bond dissociation enthalpy**

substituent: molecule | product | bond dissociation enthalpy (eV)
acetamido: CC(=O)NCC(C)S | CC(=O)N[CH]C(C)S + [H] | 4.018
cyano: CC(S)CC#N | CC(S)[CH]C#N + [H] | 4.018
bromo: CC(S)CBr | CC(S)[CH]Br + [H] | 4.267
hydroxymethyl: CC(S)CCO | CC(S)[CH]CO + [H] | 4.364
methylsulfonyl: CC(S)CS(C)(=O)=O | CC(S)[CH]S(C)(=O)=O + [H] | 4.284
H: CC(C)S | [CH2]C(C)S + [H] | 4.363
nitro: CC(S)C[N+](=O)[O-] | CC(S)[CH][N+](=O)[O-] + [H] | 4.137
vinyl: C=CCC(C)S | C=C[CH]C(C)S + [H] | 3.705
methylthio: CSCC(C)S | CS[CH]C(C)S + [H] | 4.009
hydroxy: CC(S)CO | CC(S)[CH]O + [H] | 4.089
aminomethyl: CC(S)CCN | CC(S)[CH]CN + [H] | 4.272
formyl: CC(S)CC=O | CC(S)[CH]C=O + [H] | 3.909
methoxy: COCC(C)S | CO[CH]C(C)S + [H] | 4.096
acetyl: CC(=O)CC(C)S | CC(=O)[CH]C(C)S + [H] | 3.963
ethyl: CCCC(C)S | CC[CH]C(C)S + [H] | 4.232
ethynyl: C#CCC(C)S | C#C[CH]C(C)S + [H] | 3.859
carboxy: CC(S)CC(=O)O | CC(S)[CH]C(=O)O + [H] | 4.051
mercapto: CC(S)CS | CC(S)[CH]S + [H] | 4.045
acetoxy: CC(=O)OCC(C)S | CC(=O)O[CH]C(C)S + [H] | 4.235
chloro: CC(S)CCl | CC(S)[CH]Cl + [H] | 4.208

**Proton affinity**

substituent: molecule | product | proton affinity (eV)
methylthio: COC(=O)C1CC(=O)N(SC)C1 | COC(=O)C1CC(=[OH+])N(SC)C1 | 9.446
cyano: COC(=O)C1CC(=O)N(C#N)C1 | COC(=O)C1CC(=[OH+])N(C#N)C1 | 8.493
methoxy: COC(=O)C1CC(=O)N(OC)C1 | COC(=O)C1CC(=[OH+])N(OC)C1 | 9.382
phenyl: COC(=O)C1CC(=O)N(c2ccccc2)C1 | COC(=O)C1CC(=[OH+])N(c2ccccc2)C1 | 9.436
dimethylamino: COC(=O)C1CC(=O)N(N(C)C)C1 | COC(=O)C1CC(=[OH+])N(N(C)C)C1 | 9.731
vinyl: C=CN1CC(C(=O)OC)CC1=O | C=CN1CC(C(=O)OC)CC1=[OH+] | 9.268
formyl: COC(=O)C1CC(=O)N(C=O)C1 | COC(=O)C1CC(=[OH+])N(C=O)C1 | 8.910
acetyl: COC(=O)C1CC(=O)N(C(C)=O)C1 | COC(=O)C1CC(=[OH+])N(C(C)=O)C1 | 9.204
hydroxy: COC(=O)C1CC(=O)N(O)C1 | COC(=O)C1CC(=[OH+])N(O)C1 | 9.094
methoxycarbonyl: COC(=O)C1CC(=O)N(C(=O)OC)C1 | COC(=O)C1CC(=[OH+])N(C(=O)OC)C1 | 9.461
ethynyl: C#CN1CC(C(=O)OC)CC1=O | C#CN1CC(C(=O)OC)CC1=[OH+] | 9.112
benzyl: COC(=O)C1CC(=O)N(Cc2ccccc2)C1 | COC(=O)C1CC(=[OH+])N(Cc2ccccc2)C1 | 9.525
bromo: COC(=O)C1CC(=O)N(Br)C1 | COC(=O)C1CC(=[OH+])N(Br)C1 | 9.119
chloro: COC(=O)C1CC(=O)N(Cl)C1 | COC(=O)C1CC(=[OH+])N(Cl)C1 | 9.045
nitro: COC(=O)C1CC(=O)N([N+](=O)[O-])C1 | COC(=O)C1CC(=[OH+])N([N+](=O)[O-])C1 | 8.809
cyclopropyl: COC(=O)C1CC(=O)N(C2CC2)C1 | COC(=O)C1CC(=[OH+])N(C2CC2)C1 | 9.558
mercapto: COC(=O)C1CC(=O)N(S)C1 | COC(=O)C1CC(=[OH+])N(S)C1 | 9.256
acetoxy: COC(=O)C1CC(=O)N(OC(C)=O)C1 | COC(=O)C1CC(=[OH+])N(OC(C)=O)C1 | 9.290
hydroxymethyl: COC(=O)C1CC(=O)N(CO)C1 | COC(=O)C1CC(=[OH+])N(CO)C1 | 9.333
amino: COC(=O)C1CC(=O)N(N)C1 | COC(=O)C1CC(=[OH+])N(N)C1 | 9.433